Conformers (computed, isolated molecules, atoms numbered as in the SMILES, hydrogens last, from a machine-learned potential, ±0.4 kJ/mol)

C1CCC(NC[C@@H]2NCN[C@H]3[C@@H]4CCCC[C@@H]4[C@@H]32)C1

conformer	shape	ΔE (kJ/mol)
1	C3-C4-N5-C6 -70°; C4-N5-C6-C7 177°; N5-C6-C7-N8 -56°	0.0
2	C3-C4-N5-C6 173°; C4-N5-C6-C7 -167°; N5-C6-C7-N8 -167°	0.4
3	C3-C4-N5-C6 179°; C4-N5-C6-C7 175°; N5-C6-C7-N8 -57°	1.4
4	C3-C4-N5-C6 61°; C4-N5-C6-C7 -173°; N5-C6-C7-N8 -50°	4.3
5	C3-C4-N5-C6 69°; C4-N5-C6-C7 174°; N5-C6-C7-N8 -162°	4.9

C1CC[C@@H](NCc2nnn[nH]2)NC1

conformer	shape	ΔE (kJ/mol)
1	C3-C4-N5-C6 -63°; C4-N5-C6-C7 -165°; N5-C6-C7-N8 -156°; N5 on C4 equatorial	0.0
2	C3-C4-N5-C6 -67°; C4-N5-C6-C7 94°; N5-C6-C7-N8 -153°; N5 on C4 equatorial	0.9
3	C3-C4-N5-C6 180°; C4-N5-C6-C7 165°; N5-C6-C7-N8 154°; N5 on C4 equatorial	2.3
4	C3-C4-N5-C6 -74°; C4-N5-C6-C7 -81°; N5-C6-C7-N8 152°; N5 on C4 axial	8.3
5	C3-C4-N5-C6 -157°; C4-N5-C6-C7 -163°; N5-C6-C7-N8 -154°; N5 on C4 equatorial	10.3

C1CCC(O[C@@H]2C[C@@H]3NCC[C@@H]32)C1

conformer	shape	ΔE (kJ/mol)
1	C3-C4-O5-C6 -164°; C4-O5-C6-C7 -176°	0.0
2	C3-C4-O5-C6 -82°; C4-O5-C6-C7 -75°	0.8
3	C3-C4-O5-C6 170°; C4-O5-C6-C7 -157°	2.1
4	C3-C4-O5-C6 -164°; C4-O5-C6-C7 -177°	3.5
5	C3-C4-O5-C6 -126°; C4-O5-C6-C7 -71°	7.2